Isomers, computed (gas phase, 298.15 K)

C12H17FOSi (±0.7 kcal/mol):

| isomer | relative enthalpy (kcal/mol) |
| --- | --- |
| Cc1cc(F)ccc1C(=O)C[Si](C)(C)C | 0.0 |
| C[Si](C)(C)CC(=O)Cc1ccc(F)cc1 | 2.0 |
| C[Si](C)(C)C/C(O)=C/c1ccc(F)cc1 | 11.1 |
| C[Si](C)(C)/C=C/[C@H](O)c1ccc(F)cc1 | 20.9 |
| C[Si](C)(C)CO/C=C\c1ccc(F)cc1 | 29.0 |

C9H16FNOS (±0.2 kcal/mol):

| isomer | relative enthalpy (kcal/mol) |
| --- | --- |
| CO[C@H]1NC[C@@]2(F)CC[C@H](SC)[C@@H]12 | 0.0 |
| CO[C@H]1NC[C@]2(F)CC[C@H](SC)[C@H]12 | 0.1 |
| CO[C@H]1NC[C@@]2(F)CC[C@H](SC)[C@H]12 | 10.1 |
| CO[C@H]1NC[C@]2(F)CC[C@@H](SC)[C@@H]12 | 15.4 |

C13H14N2 (±0.7 kcal/mol):

| isomer | relative enthalpy (kcal/mol) |
| --- | --- |
| CC(C)c1ccnc(-c2ccccc2)n1 | 0.0 |
| Nc1ccc(-c2ccc(C3CC3)[nH]2)cc1 | 24.3 |

C11H18O3 (±0.2 kcal/mol):

| isomer | relative enthalpy (kcal/mol) |
| --- | --- |
| CC(=O)[C@@H]1C[C@H](C(C)(C)CC(=O)O)C1 | 0.0 |
| CC(=O)[C@@H]1C[C@@H](C(C)(C)CC(=O)O)C1 | 0.7 |